Computed reaction thermochemistry (isolated molecules, 298.15 K, ±0.6 kcal/mol)

reaction                                                                                  heat of reaction (kcal/mol)
NCCCCN[N+](=O)[O-] + ClCl (chlorine) → NCCCC(Cl)N[N+](=O)[O-] + Cl (hydrogen chloride)    -29.2
NCCCCN[N+](=O)[O-] + C (methane) → CCCN[N+](=O)[O-] + CCN (ethylamine)                    6.4
NCCCCN[N+](=O)[O-] + ClCl (chlorine) → NC(Cl)CCCN[N+](=O)[O-] + Cl (hydrogen chloride)    -32.7
NCCCCN[N+](=O)[O-] + C (methane) → CCCCN + CN[N+](=O)[O-]                                 8.7
O=C(O)CCCCCO + C (methane) → CCCCC(=O)O + CCO (ethanol)                                   2.7
O=C(O)CCCCCO + ClCl (chlorine) → O=C(O)CC(Cl)CCCO + Cl (hydrogen chloride)                -31.8
O=C(O)CCCCCO + CN (methylamine) → CNC(=O)CCCCCO + O (water)                               -5.9
O=C(O)CCCCCO + ClCl (chlorine) → O=C(O)C(Cl)CCCCO + Cl (hydrogen chloride)                -25.2
O=C(O)CCCCS + C (methane) → CCC(=O)O (propionic acid) + CCCS                              2.6
O=C(O)CCCCS + ClCl (chlorine) → O=C(O)CCC(Cl)CS + Cl (hydrogen chloride)                  -32.0
O=C(O)CCCCS + CO (methanol) → COC(=O)CCCCS + O (water)                                    -4.6
O=C(O)CCCCS + C (methane) → CCCCC(=O)O + CS (methanethiol)                                3.7
O=CCCCCC1CC1 + [H][H] (hydrogen) → CCCCCCCC=O                                             -36.0
O=CCCCCC1CC1 + C (methane) → CCC=O (propanal) + CCCC1CC1                                  2.5
O=CCCCCC1CC1 + CN (methylamine) → CN=CCCCCC1CC1 + O (water)                               -3.8
O=CCCCCC1CC1 + NO (hydroxylamine) → ON=CCCCCC1CC1 + O (water)                             -12.4
O=CCCCCS + NO (hydroxylamine) → ON=CCCCCS + O (water)                                     -12.5
O=CCCCCS + ClCl (chlorine) → O=CCC(Cl)CCS + Cl (hydrogen chloride)                        -29.8
O=CCCCCS + OO (hydrogen peroxide) → O=C(O)CCCCS + O (water)                               -88.9
O=CCCCCS + CO (methanol) → COC(O)CCCCS                                                    -11.3
O=P(O)(O)CCCCF + ClCl (chlorine) → O=P(O)(O)C(Cl)CCCF + Cl (hydrogen chloride)            -25.0
O=P(O)(O)CCCCF + ClCl (chlorine) → O=P(O)(O)CCC(Cl)CF + Cl (hydrogen chloride)            -30.4
O=P(O)(O)CCCCF + C (methane) → CCCF + CCP(=O)(O)O                                         2.9
O=P(O)(O)CCCCF + C (methane) → CCCCP(=O)(O)O + CF (fluoromethane)                         6.8
O=[N+]([O-])CCCCBr + ClCl (chlorine) → O=[N+]([O-])CCCC(Cl)Br + Cl (hydrogen chloride)    -26.0
O=[N+]([O-])CCCCBr + C (methane) → CCCCBr + C[N+](=O)[O-] (nitromethane)                  5.3
O=[N+]([O-])CCCCBr + C (methane) → CCBr (bromoethane) + CCC[N+](=O)[O-]                   3.0
O=[N+]([O-])CCCCBr + Cl (hydrogen chloride) → O=[N+]([O-])CCCCCl + Br (hydrogen bromide)  2.2
O=[N+]([O-])CCCCCl + O (water) → O=[N+]([O-])CCCCO + Cl (hydrogen chloride)               5.9
O=[N+]([O-])CCCCCl + ClCl (chlorine) → O=[N+]([O-])CC(Cl)CCCl + Cl (hydrogen chloride)    -27.9
O=[N+]([O-])CCCCCl + C (methane) → CCCCCl + C[N+](=O)[O-] (nitromethane)                  5.3
O=[N+]([O-])CCCCCl + 3 [H][H] (hydrogen) → NCCCCCl + 2 O (water)                          -101.9